# Bond dissociation enthalpies, calculated (isolated molecules, 298.15 K, from a machine-learned potential, ±0.6 kcal/mol)

## c1ncc(CNc2nsc3c2CCC3)nn1

bond: radicals formed; bond dissociation enthalpy (kcal/mol)
C-H: [c]1ncc(CNc2nsc3c2CCC3)nn1 + hydrogen atom, [H]; 110.2
C-H: [c]1ncnnc1CNc1nsc2c1CCC2 + hydrogen atom, [H]; 106.0
C-N: [NH]Cc1cncnn1 + [c]1nsc2c1CCC2; 104.6
C-H: [CH]1Cc2snc(NCc3cncnn3)c2C1 + hydrogen atom, [H]; 97.2
C-C: [c]1cncnn1 + [CH2]Nc1nsc2c1CCC2; 95.4
N-H: c1ncc(C[N]c2nsc3c2CCC3)nn1 + hydrogen atom, [H]; 91.8
C-H: [CH]1CCc2snc(NCc3cncnn3)c21 + hydrogen atom, [H]; 88.7
C-H: [CH]1CCc2c(NCc3cncnn3)nsc21 + hydrogen atom, [H]; 86.6
C-H: [CH](Nc1nsc2c1CCC2)c1cncnn1 + hydrogen atom, [H]; 76.4
C-N: [CH2]c1cncnn1 + [NH]c1nsc2c1CCC2; 66.3

## c1ncc(COC2CCSC3CCNCC23)nn1

C-H: [c]1ncc(COC2CCSC3CCNCC23)nn1 + hydrogen atom, [H]; 110.5
C-H: [c]1ncnnc1COC1CCSC2CCNCC12 + hydrogen atom, [H]; 105.2
C-H: [CH]1CNCC2C(OCc3cncnn3)CCSC12 + hydrogen atom, [H]; 99.8
C-H: [CH]1CSC2CCNCC2C1OCc1cncnn1 + hydrogen atom, [H]; 98.4
C-H: c1ncc(COC2CCSC3CCNC[C]23)nn1 + hydrogen atom, [H]; 95.8
C-C: [c]1cncnn1 + [CH2]OC1CCSC2CCNCC12; 95.7
C-H: c1ncc(CO[C]2CCSC3CCNCC23)nn1 + hydrogen atom, [H]; 95.2
N-H: c1ncc(COC2CCSC3CC[N]CC23)nn1 + hydrogen atom, [H]; 94.4
C-H: [CH]1CC(OCc2cncnn2)C2CNCCC2S1 + hydrogen atom, [H]; 92.6
C-H: c1ncc(COC2CCS[C]3CCNCC32)nn1 + hydrogen atom, [H]; 92.2
C-H: [CH]1CC2SCCC(OCc3cncnn3)C2CN1 + hydrogen atom, [H]; 92.0
C-H: [CH]1NCCC2SCCC(OCc3cncnn3)C12 + hydrogen atom, [H]; 91.4
C-O: [O]Cc1cncnn1 + [CH]1CCSC2CCNCC12; 85.9
C-H: [CH](OC1CCSC2CCNCC12)c1cncnn1 + hydrogen atom, [H]; 82.6
C-O: [CH2]c1cncnn1 + [O]C1CCSC2CCNCC12; 75.7